Calculated geometry (isolated molecules, Å, at the energy minimum)

COC(=O)CCc1ccc(OC)cc1, C11H14O3:

28
COC(=O)CCc1ccc(OC)cc1 C11H14O3
H -0.14 -1.02 -1.64
C 2.24 -0.80 -0.32
C -0.26 -1.09 -0.56
C -4.05 -1.56 1.16
O 1.41 1.06 -2.37
H -2.39 -1.30 -0.69
O -2.90 -1.47 1.98
C 2.64 0.68 -0.33
C 0.90 3.57 -1.79
H 2.54 1.12 0.66
H 3.68 0.78 -0.64
H 2.28 -1.18 -1.34
C 0.86 -1.01 0.25
C -1.70 -1.31 1.35
H -3.99 -2.43 0.50
O 1.63 2.73 -0.88
H -4.18 -0.66 0.57
H 0.81 4.52 -1.30
C 1.82 1.48 -1.31
C -0.59 -1.24 2.19
H -0.73 -1.30 3.25
H -4.89 -1.68 1.83
C 0.67 -1.08 1.64
C -1.54 -1.24 -0.03
H 2.97 -1.35 0.26
H -0.08 3.14 -2.00
H 1.45 3.67 -2.73
H 1.53 -1.03 2.29

Rotational constants (GHz): 1.208, 0.352, 0.313

C=C[C@@](/C=C\c1nnns1)(CO)[C@@H](NC1CCCCC1)OC, C15H24N4O2S:

46
C=C[C@@](/C=C\c1nnns1)(CO)[C@@H](NC1CCCCC1)OC C15H24N4O2S
H 1.05 1.78 -3.15
H -2.59 -3.07 2.50
H 0.50 2.07 -0.75
H 0.67 0.24 -2.42
C 0.28 -1.48 1.23
H -1.90 1.81 -0.05
N -1.07 -0.12 -0.30
S 4.91 -0.40 1.95
C -0.30 1.92 -1.48
C 1.08 -1.40 2.51
H -3.39 0.39 -1.44
C -2.04 0.22 -3.13
O 0.44 -2.29 -1.09
C -1.77 -2.37 2.44
H -2.97 1.92 -2.19
H 1.57 -3.00 0.43
H 0.61 -1.87 3.36
H -1.04 -3.15 0.65
N 2.91 0.71 0.97
N 5.13 0.73 0.73
C -2.57 0.95 -1.89
O -0.87 0.52 1.98
H -0.47 0.43 -4.60
N 4.01 1.20 0.34
C 3.22 -0.19 1.87
C -1.48 1.19 -0.84
H -1.21 1.95 -4.11
C 0.24 1.20 -2.71
H -0.92 2.10 3.24
H 0.72 1.62 2.74
C 2.30 -0.90 2.76
H -1.72 -0.79 -2.86
C -0.21 -0.06 0.86
C -0.91 -2.41 1.43
H 0.66 0.54 0.61
H -1.91 -0.63 -0.03
C -0.86 0.98 -3.74
C -0.31 1.75 2.40
H -0.13 -1.52 -1.21
H -1.69 -1.62 3.22
H -0.33 2.49 1.61
H 1.99 -1.37 -0.09
H -0.65 2.91 -1.76
H -2.84 0.11 -3.86
H 2.69 -1.04 3.76
C 1.16 -2.05 0.10

Rotational constants (GHz): 0.364, 0.193, 0.160